Bond dissociation enthalpy by substituent, computed (gas phase, 298.15 K, ±0.5 kcal/mol)

substituent,molecule,product,bond dissociation enthalpy (kcal/mol)
fluoro,CC(=O)OCOC(=O)C(N)F,CC(=O)OCO[C]=O + N[CH]F,89.6
acetamido,CC(=O)NC(N)C(=O)OCOC(C)=O,CC(=O)N[CH]N + CC(=O)OCO[C]=O,88.0
mercapto,CC(=O)OCOC(=O)C(N)S,CC(=O)OCO[C]=O + N[CH]S,82.9
cyclopropyl,CC(=O)OCOC(=O)C(N)C1CC1,CC(=O)OCO[C]=O + N[CH]C1CC1,85.6
chloro,CC(=O)OCOC(=O)C(N)Cl,CC(=O)OCO[C]=O + N[CH]Cl,86.7
isopropyl,CC(=O)OCOC(=O)C(N)C(C)C,CC(=O)OCO[C]=O + CC(C)[CH]N,87.7
hydroxymethyl,CC(=O)OCOC(=O)C(N)CO,CC(=O)OCO[C]=O + N[CH]CO,87.8
amino,CC(=O)OCOC(=O)C(N)N,CC(=O)OCO[C]=O + N[CH]N,85.7
benzyl,CC(=O)OCOC(=O)C(N)Cc1ccccc1,CC(=O)OCO[C]=O + N[CH]Cc1ccccc1,86.4
tert-butyl,CC(=O)OCOC(=O)C(N)C(C)(C)C,CC(=O)OCO[C]=O + CC(C)(C)[CH]N,86.2
phenyl,CC(=O)OCOC(=O)C(N)c1ccccc1,CC(=O)OCO[C]=O + N[CH]c1ccccc1,73.5
cyano,CC(=O)OCOC(=O)C(N)C#N,CC(=O)OCO[C]=O + N#C[CH]N,73.2
vinyl,C=CC(N)C(=O)OCOC(C)=O,C=C[CH]N + CC(=O)OCO[C]=O,71.1
methylthio,CSC(N)C(=O)OCOC(C)=O,CS[CH]N + CC(=O)OCO[C]=O,84.1
methoxy,COC(N)C(=O)OCOC(C)=O,CO[CH]N + CC(=O)OCO[C]=O,86.1
ethyl,CCC(N)C(=O)OCOC(C)=O,CC[CH]N + CC(=O)OCO[C]=O,87.3
formyl,CC(=O)OCOC(=O)C(N)C=O,CC(=O)OCO[C]=O + N[CH]C=O,67.1
nitro,CC(=O)OCOC(=O)C(N)[N+](=O)[O-],CC(=O)OCO[C]=O + N[CH][N+](=O)[O-],73.7
dimethylamino,CC(=O)OCOC(=O)C(N)N(C)C,CC(=O)OCO[C]=O + CN(C)[CH]N,84.8
methyl,CC(=O)OCOC(=O)C(C)N,CC(=O)OCO[C]=O + C[CH]N,86.9
bromo,CC(=O)OCOC(=O)C(N)Br,CC(=O)OCO[C]=O + N[CH]Br,88.5
carbamoyl,CC(=O)OCOC(=O)C(N)C(N)=O,CC(=O)OCO[C]=O + N[CH]C(N)=O,75.6
trifluoromethyl,CC(=O)OCOC(=O)C(N)C(F)(F)F,CC(=O)OCO[C]=O + N[CH]C(F)(F)F,82.3
carboxy,CC(=O)OCOC(=O)C(N)C(=O)O,CC(=O)OCO[C]=O + N[CH]C(=O)O,72.5
aminomethyl,CC(=O)OCOC(=O)C(N)CN,CC(=O)OCO[C]=O + N[CH]CN,85.8
hydroxy,CC(=O)OCOC(=O)C(N)O,CC(=O)OCO[C]=O + N[CH]O,88.2
acetoxy,CC(=O)OCOC(=O)C(N)OC(C)=O,CC(=O)OCO[C]=O + CC(=O)O[CH]N,89.0
H,CC(=O)OCOC(=O)CN,CC(=O)OCO[C]=O + [CH2]N,87.0
ethynyl,C#CC(N)C(=O)OCOC(C)=O,C#C[CH]N + CC(=O)OCO[C]=O,72.7
methylsulfonyl,CC(=O)OCOC(=O)C(N)S(C)(=O)=O,CC(=O)OCO[C]=O + CS(=O)(=O)[CH]N,82.5
methoxycarbonyl,COC(=O)C(N)C(=O)OCOC(C)=O,COC(=O)[CH]N + CC(=O)OCO[C]=O,71.5

substituent,molecule,product,bond dissociation enthalpy (kcal/mol)
methyl,CCCOS(C)(=O)=O,C[CH]COS(C)(=O)=O + [H],98.9
trifluoromethyl,CS(=O)(=O)OCCC(F)(F)F,CS(=O)(=O)OC[CH]C(F)(F)F + [H],103.6
chloro,CS(=O)(=O)OCCCl,CS(=O)(=O)OC[CH]Cl + [H],97.8
nitro,CS(=O)(=O)OCC[N+](=O)[O-],CS(=O)(=O)OC[CH][N+](=O)[O-] + [H],99.9
amino,CS(=O)(=O)OCCN,CS(=O)(=O)OC[CH]N + [H],88.9
acetyl,CC(=O)CCOS(C)(=O)=O,CC(=O)[CH]COS(C)(=O)=O + [H],95.7
H,CCOS(C)(=O)=O,[CH2]COS(C)(=O)=O + [H],103.2
isopropyl,CC(C)CCOS(C)(=O)=O,CC(C)[CH]COS(C)(=O)=O + [H],99.9

substituent,molecule,product,bond dissociation enthalpy (kcal/mol)
hydroxymethyl,CC(=O)OCNC(=O)c1cccc(CO)c1,CC(=O)OC[N]C(=O)c1cccc(CO)c1 + [H],109.5
ethynyl,C#Cc1cccc(C(=O)NCOC(C)=O)c1,C#Cc1cccc(C(=O)[N]COC(C)=O)c1 + [H],109.2
trifluoromethyl,CC(=O)OCNC(=O)c1cccc(C(F)(F)F)c1,CC(=O)OC[N]C(=O)c1cccc(C(F)(F)F)c1 + [H],109.2
vinyl,C=Cc1cccc(C(=O)NCOC(C)=O)c1,C=Cc1cccc(C(=O)[N]COC(C)=O)c1 + [H],109.0
isopropyl,CC(=O)OCNC(=O)c1cccc(C(C)C)c1,CC(=O)OC[N]C(=O)c1cccc(C(C)C)c1 + [H],108.9
methoxy,COc1cccc(C(=O)NCOC(C)=O)c1,COc1cccc(C(=O)[N]COC(C)=O)c1 + [H],110.0
nitro,CC(=O)OCNC(=O)c1cccc([N+](=O)[O-])c1,CC(=O)OC[N]C(=O)c1cccc([N+](=O)[O-])c1 + [H],109.5
bromo,CC(=O)OCNC(=O)c1cccc(Br)c1,CC(=O)OC[N]C(=O)c1cccc(Br)c1 + [H],109.3
carbamoyl,CC(=O)OCNC(=O)c1cccc(C(N)=O)c1,CC(=O)OC[N]C(=O)c1cccc(C(N)=O)c1 + [H],106.8
tert-butyl,CC(=O)OCNC(=O)c1cccc(C(C)(C)C)c1,CC(=O)OC[N]C(=O)c1cccc(C(C)(C)C)c1 + [H],109.0
acetoxy,CC(=O)OCNC(=O)c1cccc(OC(C)=O)c1,CC(=O)OC[N]C(=O)c1cccc(OC(C)=O)c1 + [H],109.2
chloro,CC(=O)OCNC(=O)c1cccc(Cl)c1,CC(=O)OC[N]C(=O)c1cccc(Cl)c1 + [H],109.1
amino,CC(=O)OCNC(=O)c1cccc(N)c1,CC(=O)OC[N]C(=O)c1cccc(N)c1 + [H],110.5
dimethylamino,CC(=O)OCNC(=O)c1cccc(N(C)C)c1,CC(=O)OC[N]C(=O)c1cccc(N(C)C)c1 + [H],109.2
H,CC(=O)OCNC(=O)c1ccccc1,CC(=O)OC[N]C(=O)c1ccccc1 + [H],109.0
mercapto,CC(=O)OCNC(=O)c1cccc(S)c1,CC(=O)OC[N]C(=O)c1cccc(S)c1 + [H],109.2
methoxycarbonyl,COC(=O)c1cccc(C(=O)NCOC(C)=O)c1,COC(=O)c1cccc(C(=O)[N]COC(C)=O)c1 + [H],109.3
acetamido,CC(=O)Nc1cccc(C(=O)NCOC(C)=O)c1,CC(=O)Nc1cccc(C(=O)[N]COC(C)=O)c1 + [H],109.4
methylthio,CSc1cccc(C(=O)NCOC(C)=O)c1,CSc1cccc(C(=O)[N]COC(C)=O)c1 + [H],109.1
methylsulfonyl,CC(=O)OCNC(=O)c1cccc(S(C)(=O)=O)c1,CC(=O)OC[N]C(=O)c1cccc(S(C)(=O)=O)c1 + [H],108.5
cyano,CC(=O)OCNC(=O)c1cccc(C#N)c1,CC(=O)OC[N]C(=O)c1cccc(C#N)c1 + [H],109.1
fluoro,CC(=O)OCNC(=O)c1cccc(F)c1,CC(=O)OC[N]C(=O)c1cccc(F)c1 + [H],109.2
formyl,CC(=O)OCNC(=O)c1cccc(C=O)c1,CC(=O)OC[N]C(=O)c1cccc(C=O)c1 + [H],109.1
aminomethyl,CC(=O)OCNC(=O)c1cccc(CN)c1,CC(=O)OC[N]C(=O)c1cccc(CN)c1 + [H],109.1
carboxy,CC(=O)OCNC(=O)c1cccc(C(=O)O)c1,CC(=O)OC[N]C(=O)c1cccc(C(=O)O)c1 + [H],109.5
methyl,CC(=O)OCNC(=O)c1cccc(C)c1,CC(=O)OC[N]C(=O)c1cccc(C)c1 + [H],108.9
acetyl,CC(=O)OCNC(=O)c1cccc(C(C)=O)c1,CC(=O)OC[N]C(=O)c1cccc(C(C)=O)c1 + [H],109.1
hydroxy,CC(=O)OCNC(=O)c1cccc(O)c1,CC(=O)OC[N]C(=O)c1cccc(O)c1 + [H],108.9
ethyl,CCc1cccc(C(=O)NCOC(C)=O)c1,CCc1cccc(C(=O)[N]COC(C)=O)c1 + [H],108.8
cyclopropyl,CC(=O)OCNC(=O)c1cccc(C2CC2)c1,CC(=O)OC[N]C(=O)c1cccc(C2CC2)c1 + [H],107.9